**Calculated conformers (isolated molecules, atoms numbered as in the SMILES, hydrogens last, ±0.004 eV)**

COCC[N+](=O)[O-]:

{"conformer": "1", "shape": "C1-O2-C3-C4 -173°; O2-C3-C4-N5 65°; C3-C4-N5-O6 49°", "energy_above_the_lowest_ev": 0.000}
{"conformer": "2", "shape": "C1-O2-C3-C4 -180°; O2-C3-C4-N5 -180°; C3-C4-N5-O6 90°", "energy_above_the_lowest_ev": 0.051}
{"conformer": "3", "shape": "C1-O2-C3-C4 68°; O2-C3-C4-N5 56°; C3-C4-N5-O6 -113°", "energy_above_the_lowest_ev": 0.053}
{"conformer": "4", "shape": "C1-O2-C3-C4 -79°; O2-C3-C4-N5 78°; C3-C4-N5-O6 51°", "energy_above_the_lowest_ev": 0.057}
{"conformer": "5", "shape": "C1-O2-C3-C4 83°; O2-C3-C4-N5 -180°; C3-C4-N5-O6 87°", "energy_above_the_lowest_ev": 0.097}

COCCc1ccc(C#N)cc1:

{"conformer": "1", "shape": "C1-O2-C3-C4 177°; O2-C3-C4-C5 -66°; C3-C4-C5-C6 85°", "energy_above_the_lowest_ev": 0.000}
{"conformer": "2", "shape": "C1-O2-C3-C4 177°; O2-C3-C4-C5 -68°; C3-C4-C5-C6 77°", "energy_above_the_lowest_ev": 0.000}
{"conformer": "3", "shape": "C1-O2-C3-C4 -180°; O2-C3-C4-C5 -180°; C3-C4-C5-C6 89°", "energy_above_the_lowest_ev": 0.011}
{"conformer": "4", "shape": "C1-O2-C3-C4 78°; O2-C3-C4-C5 177°; C3-C4-C5-C6 90°", "energy_above_the_lowest_ev": 0.064}

COCCc1ccc(C)cc1:

{"conformer": "1", "shape": "C1-O2-C3-C4 -180°; O2-C3-C4-C5 -180°; C3-C4-C5-C6 89°", "energy_above_the_lowest_ev": 0.000}
{"conformer": "2", "shape": "C1-O2-C3-C4 176°; O2-C3-C4-C5 -69°; C3-C4-C5-C6 78°", "energy_above_the_lowest_ev": 0.015}
{"conformer": "3", "shape": "C1-O2-C3-C4 -176°; O2-C3-C4-C5 71°; C3-C4-C5-C6 104°", "energy_above_the_lowest_ev": 0.018}
{"conformer": "4", "shape": "C1-O2-C3-C4 -77°; O2-C3-C4-C5 -177°; C3-C4-C5-C6 87°", "energy_above_the_lowest_ev": 0.049}
{"conformer": "5", "shape": "C1-O2-C3-C4 107°; O2-C3-C4-C5 -63°; C3-C4-C5-C6 90°", "energy_above_the_lowest_ev": 0.066}